## Isomers of C7H10O3S (calculated, gas phase, 298.15 K, ±2 kJ/mol)

isomer	relative enthalpy (kJ/mol)
C#C[C@H](O)CC(=O)C[S@](C)=O	239
CS(=O)(=O)/C=C/[C@H]1C[C@@H]1C=O	163
COC(=O)/C=C/C=C/[S@](C)=O	129
CO[C@](O)(CS)c1ccco1	65
CS/C=C/C(=O)OCC(C)=O	18
CC(=O)CC(=S)COC(C)=O	0